Calculated tautomeric equilibria (isolated molecules, 298.15 K, ±0.4 kcal/mol)

{"tautomer_a": "Cn1ncnc1C(N)=O", "tautomer_b": "Cn1ncnc1C(=N)O", "delta_h_a_to_b_kcal_per_mol": 12.4, "delta_g_a_to_b_kcal_per_mol": 12.9}
{"tautomer_a": "CC([SiH3])C(=O)O", "tautomer_b": "CC([SiH3])=C(O)O", "delta_h_a_to_b_kcal_per_mol": 21.9, "delta_g_a_to_b_kcal_per_mol": 21.5}
{"tautomer_a": "C#Cc1cc(N)[nH]n1", "tautomer_b": "C#Cc1cc(=N)[nH][nH]1", "delta_h_a_to_b_kcal_per_mol": 19.3, "delta_g_a_to_b_kcal_per_mol": 20.0}
{"tautomer_a": "C#Cc1cc(N)[nH]n1", "tautomer_b": "C#Cc1cc(N)n[nH]1", "delta_h_a_to_b_kcal_per_mol": -3.1, "delta_g_a_to_b_kcal_per_mol": -2.8}
{"tautomer_a": "C#Cc1cc(N)[nH]n1", "tautomer_b": "C#CC1=NNC(=N)C1", "delta_h_a_to_b_kcal_per_mol": 12.1, "delta_g_a_to_b_kcal_per_mol": 11.9}
{"tautomer_a": "C#Cc1cc(N)[nH]n1", "tautomer_b": "C#CC1=NN=C(N)C1", "delta_h_a_to_b_kcal_per_mol": 12.2, "delta_g_a_to_b_kcal_per_mol": 12.4}